## Vibrations of O=C(CC(F)F)O/N=C\Oc1ccccc1, C10H9F2NO3 (calculated, gas phase, harmonic)

Vibrational wavenumbers, cm⁻¹: 10, 26, 32, 44, 71, 75, 134, 146, 173, 251, 277, 346, 375, 419, 426, 493, 504, 534, 565, 569, 605, 622, 686, 705, 771, 776, 842, 867, 908, 917, 924, 942, 985, 1006, 1009, 1020, 1045, 1075, 1098, 1104, 1143, 1166, 1175, 1188, 1206, 1250, 1271, 1322, 1340, 1351, 1360, 1406, 1448, 1463, 1493, 1530, 1643, 1646, 1717, 1845, 3079, 3132, 3148, 3189, 3196, 3201, 3205, 3213, 3219
Zero-point energy: 114.2 kcal/mol
Entropy at 298.15 K (vibrations below 60 cm^-1 counted as 60): 517.5 J/(mol K)
Rotational constants (GHz): 1.532, 0.164, 0.156